# Bond dissociation enthalpy by substituent (computed, isolated molecules, 298.15 K, ±2 kJ/mol)

| substituent | molecule | product | bond dissociation enthalpy (kJ/mol) |
| --- | --- | --- | --- |
| cyano | CSCOC(=O)NCC#N | CSCOC([NH])=O + [CH2]C#N | 357.4 |
| formyl | CSCOC(=O)NCC=O | CSCOC([NH])=O + [CH2]C=O | 371.8 |
| carbamoyl | CSCOC(=O)NCC(N)=O | CSCOC([NH])=O + [CH2]C(N)=O | 394.1 |
| methyl | CCNC(=O)OCSC | [CH2]C + CSCOC([NH])=O | 403.8 |
| bromo | CSCOC(=O)NCBr | CSCOC([NH])=O + [CH2]Br | 405.0 |
| tert-butyl | CSCOC(=O)NCC(C)(C)C | CSCOC([NH])=O + [CH2]C(C)(C)C | 412.5 |
| hydroxy | CSCOC(=O)NCO | CSCOC([NH])=O + [CH2]O | 412.9 |
| acetoxy | CSCOC(=O)NCOC(C)=O | CSCOC([NH])=O + [CH2]OC(C)=O | 415.5 |